Electron affinities of radicals, computed (isolated molecules, 298.15 K, ±2 kJ/mol)

radical: anion, electron affinity (kJ/mol)
[O]C1CCCC([N+](=O)[O-])N1: O=[N+]([O-])C1CCCC([O-])N1, 261
O=[N+]([O-])C1CCCC([S])N1: O=[N+]([O-])C1CCCC([S-])N1, 253
[O]C1CCCC(Cc2ccccc2)N1: [O-]C1CCCC(Cc2ccccc2)N1, 205
OC1CCCC(Cc2ccccc2)[N]1: OC1CCCC(Cc2ccccc2)[N-]1, 142
[O]C1CCCC(F)N1: [O-]C1CCCC(F)N1, 217
OC1CCCC([S])N1: OC1CCCC([S-])N1, 253
[O]C1CCCC(c2ccccc2)N1: [O-]C1CCCC(c2ccccc2)N1, 213
OC1CCCC(c2ccccc2)[N]1: OC1CCCC(c2ccccc2)[N-]1, 147
[O]C1CCCCN1: [O-]C1CCCCN1, 198
OC1CCCC[N]1: OC1CCCC[N-]1, 113
[O]CC1CCCC(C(F)(F)F)N1: [O-]CC1CCCC(C(F)(F)F)N1, 222
OCC1CCCC(C(F)(F)F)[N]1: OCC1CCCC(C(F)(F)F)[N-]1, 181
[O]CC1CCCC(Cc2ccccc2)N1: [O-]CC1CCCC(Cc2ccccc2)N1, 215
OCC1CCCC(Cc2ccccc2)[N]1: OCC1CCCC(Cc2ccccc2)[N-]1, 153